**Computed electron affinities of radicals (isolated molecules, 298.15 K, ±2 kJ/mol)**

radical,anion,electron affinity (kJ/mol)
N#C[CH]CCS,N#C[CH-]CCS,164
N#C[CH]NC(=O)NCO,N#C[CH-]NC(=O)NCO,197
[CH2]S(=O)(=O)CN=NC,[CH2-]S(=O)(=O)CN=NC,234
N#CCCC[S],N#CCCC[S-],242
CN=N[CH]S(C)(=O)=O,CN=N[CH-]S(C)(=O)=O,251
N#CCNC(=O)NC[O],N#CCNC(=O)NC[O-],316
N#CCNC(=O)[N]CO,N#CCNC(=O)[N-]CO,317
N#CC[N]C(=O)NCO,N#CC[N-]C(=O)NCO,336